# Conformers, calculated (gas phase, atoms numbered as in the SMILES, hydrogens last, ±0.1 kcal/mol)

## CS(=O)(=O)CC(=O)[C@H]1C[C@H](C(=O)O)CCCO1

conformer,shape,relative energy (kcal/mol)
1,C1-S2-C5-C6 -63°; S2-C5-C6-O7 96°; C5-C6-C8-C9 -153°; C9-C10-C11-O12 -9°; C10-C11-O13-H27 180°,0.00
2,C1-S2-C5-C6 63°; S2-C5-C6-O7 -79°; C5-C6-C8-C9 -137°; C9-C10-C11-O12 -107°; C10-C11-O13-H27 -178°,1.40
3,C1-S2-C5-C6 -70°; S2-C5-C6-O7 83°; C5-C6-C8-C9 -170°; C9-C10-C11-O12 -21°; C10-C11-O13-H27 177°,1.54
4,C1-S2-C5-C6 69°; S2-C5-C6-O7 -67°; C5-C6-C8-C9 -93°; C9-C10-C11-O12 -16°; C10-C11-O13-H27 -180°,1.64
5,C1-S2-C5-C6 71°; S2-C5-C6-O7 -81°; C5-C6-C8-C9 -114°; C9-C10-C11-O12 -116°; C10-C11-O13-H27 -179°,2.87

## C=C/C=C(/C(=O)COC)c1ccc(C#N)cc1

conformer,shape,relative energy (kcal/mol)
1,C1-C2-C3-C4 -177°; C3-C4-C5-O6 -174°; C4-C5-C7-O8 53°; C5-C7-O8-C9 65°; C3-C4-C10-C11 54°,0.00
2,C1-C2-C3-C4 -178°; C3-C4-C5-O6 -178°; C4-C5-C7-O8 56°; C5-C7-O8-C9 65°; C3-C4-C10-C11 56°,0.01
3,C1-C2-C3-C4 178°; C3-C4-C5-O6 -22°; C4-C5-C7-O8 -46°; C5-C7-O8-C9 157°; C3-C4-C10-C11 119°,0.51
4,C1-C2-C3-C4 -177°; C3-C4-C5-O6 177°; C4-C5-C7-O8 179°; C5-C7-O8-C9 76°; C3-C4-C10-C11 -124°,0.70
5,C1-C2-C3-C4 -179°; C3-C4-C5-O6 3°; C4-C5-C7-O8 177°; C5-C7-O8-C9 76°; C3-C4-C10-C11 -90°,0.96

## C=C/C=C(\C(=O)COC)c1ccc(C#N)cc1

conformer,shape,relative energy (kcal/mol)
1,C1-C2-C3-C4 -178°; C3-C4-C5-O6 -47°; C4-C5-C7-O8 -32°; C5-C7-O8-C9 -73°; C3-C4-C10-C11 -40°,0.00
2,C1-C2-C3-C4 -179°; C3-C4-C5-O6 -43°; C4-C5-C7-O8 -32°; C5-C7-O8-C9 171°; C3-C4-C10-C11 -42°,0.02
3,C1-C2-C3-C4 180°; C3-C4-C5-O6 54°; C4-C5-C7-O8 -177°; C5-C7-O8-C9 74°; C3-C4-C10-C11 37°,0.85
4,C1-C2-C3-C4 179°; C3-C4-C5-O6 42°; C4-C5-C7-O8 179°; C5-C7-O8-C9 -75°; C3-C4-C10-C11 -136°,0.93

## CS(=O)(=O)Cc1c(B(O)O)cnn1C#N

conformer,shape,relative energy (kcal/mol)
1,C1-S2-C5-C6 -58°; S2-C5-C6-C7 -83°; C6-C7-B8-O9 30°; C7-B8-O9-H21 13°; C7-B8-O10-H22 -178°; hydrogen bond O9-H···O3 1.82 Å,0.00
2,C1-S2-C5-C6 -68°; S2-C5-C6-C7 -78°; C6-C7-B8-O9 -28°; C7-B8-O9-H21 175°; C7-B8-O10-H22 -7°,4.18
3,C1-S2-C5-C6 -67°; S2-C5-C6-C7 -79°; C6-C7-B8-O9 162°; C7-B8-O9-H21 179°; C7-B8-O10-H22 174°,5.33
4,C1-S2-C5-C6 -173°; S2-C5-C6-C7 -86°; C6-C7-B8-O9 166°; C7-B8-O9-H21 179°; C7-B8-O10-H22 175°,7.00

## CC(=O)Oc1cccc(CCF)c1

conformer,shape,relative energy (kcal/mol)
1,C1-C2-O4-C5 -178°; C2-O4-C5-C6 -122°; C8-C9-C10-C11 93°; C9-C10-C11-F12 179°,0.00
2,C1-C2-O4-C5 180°; C2-O4-C5-C6 66°; C8-C9-C10-C11 88°; C9-C10-C11-F12 180°,0.28
3,C1-C2-O4-C5 179°; C2-O4-C5-C6 -124°; C8-C9-C10-C11 83°; C9-C10-C11-F12 -67°,0.37
4,C1-C2-O4-C5 -180°; C2-O4-C5-C6 -93°; C8-C9-C10-C11 -87°; C9-C10-C11-F12 -180°,0.38
5,C1-C2-O4-C5 -177°; C2-O4-C5-C6 -116°; C8-C9-C10-C11 -95°; C9-C10-C11-F12 -65°,0.51

## C#C/C(=C/C=C)C(=O)c1ccncc1

conformer,shape,relative energy (kcal/mol)
1,C3-C4-C5-C6 178°; C2-C3-C7-O8 -137°; C3-C7-C9-C10 -159°,0.00
2,C3-C4-C5-C6 -180°; C2-C3-C7-O8 -179°; C3-C7-C9-C10 -1°,4.13
3,C3-C4-C5-C6 38°; C2-C3-C7-O8 64°; C3-C7-C9-C10 -169°,4.18